## Conformers, calculated (isolated molecules, atoms numbered as in the SMILES, hydrogens last, ±0.1 kcal/mol)

### NC[C@H]1CCC[C@@H](Cc2ccccc2)O1

| conformer | shape | relative energy (kcal/mol) |
| --- | --- | --- |
| 1 | H16-N1-C2-C3 51°; N1-C2-C3-C4 179°; C6-C7-C8-C9 52°; C7-C8-C9-C10 -107°; C2 on C3 equatorial; C8 on C7 equatorial | 0.00 |
| 2 | H16-N1-C2-C3 66°; N1-C2-C3-C4 -63°; C6-C7-C8-C9 -66°; C7-C8-C9-C10 -77°; C2 on C3 equatorial; C8 on C7 equatorial | 0.22 |
| 3 | H16-N1-C2-C3 -58°; N1-C2-C3-C4 -59°; C6-C7-C8-C9 59°; C7-C8-C9-C10 -97°; C2 on C3 equatorial; C8 on C7 equatorial | 0.29 |
| 4 | H16-N1-C2-C3 60°; N1-C2-C3-C4 174°; C6-C7-C8-C9 54°; C7-C8-C9-C10 -100° | 4.52 |
| 5 | H16-N1-C2-C3 53°; N1-C2-C3-C4 -176°; C6-C7-C8-C9 -61°; C7-C8-C9-C10 -76° | 5.19 |

### NC[C@H]1CCC[C@H](Cl)O1

| conformer | shape | relative energy (kcal/mol) |
| --- | --- | --- |
| 1 | H10-N1-C2-C3 55°; N1-C2-C3-C4 179°; C2 on C3 equatorial; Cl8 on C7 axial | 0.00 |
| 2 | H10-N1-C2-C3 59°; N1-C2-C3-C4 174°; C2 on C3 equatorial; Cl8 on C7 axial | 0.37 |

### NC[C@H]1CCC[C@@H](Cl)O1

| conformer | shape | relative energy (kcal/mol) |
| --- | --- | --- |
| 1 | H10-N1-C2-C3 53°; N1-C2-C3-C4 -180°; C2 on C3 equatorial; Cl8 on C7 equatorial | 0.00 |
| 2 | H10-N1-C2-C3 -53°; N1-C2-C3-C4 -63°; C2 on C3 equatorial; Cl8 on C7 equatorial | 0.70 |
| 3 | H10-N1-C2-C3 77°; N1-C2-C3-C4 66°; C2 on C3 equatorial; Cl8 on C7 equatorial | 1.26 |
| 4 | H10-N1-C2-C3 58°; N1-C2-C3-C4 64°; C2 on C3 equatorial; Cl8 on C7 equatorial | 1.62 |
| 5 | H10-N1-C2-C3 -52°; N1-C2-C3-C4 -60° | 2.41 |